Enthalpies of isomers (computed, gas phase, 298.15 K):

C7H11NO3 (±0.9 kJ/mol)

isomer: ΔH relative to the lowest isomer listed (kJ/mol)
C=C[C@@H](O/C=C/N)C(=O)OC: 19
C=C[C@@H](O/C=C\N)C(=O)OC: 0

C6H10F2 (±0.8 kJ/mol)

F[C@@H]1CCCC[C@@H]1F: 2
F[C@@H]1CCCC[C@H]1F: 0

C7H13FO2 (±0.8 kJ/mol)

O[C@@H](CF)[C@@H](O)C1CCC1: 0
O[C@H](C1CCC1)[C@@H](O)CF: 0

C17H28N2O3SSi (±1.4 kJ/mol)

CC(C)(NC(=O)[C@@H]1c2ncoc2OC[C@@H]1[Si](C)(C)C)[C@H]1CCCS1: 1
CC(C)(NC(=O)[C@@H]1c2ncoc2OC[C@H]1[Si](C)(C)C)[C@@H]1CCCS1: 0
CC(C)(NC(=O)[C@@H]1c2ncoc2OC[C@@H]1[Si](C)(C)C)[C@@H]1CCCS1: 0
CC(C)(NC(=O)[C@@H]1c2ncoc2OC[C@H]1[Si](C)(C)C)[C@H]1CCCS1: 0

C12H14 (±2 kJ/mol)

C=C(Cc1ccccc1)C1CC1: 114
C1=C[C@@H](Cc2ccccc2)CC1: 25
C1=C(Cc2ccccc2)CCC1: 17
Cc1ccc([C@@H]2C=CCC2)cc1: 16
Cc1ccc(C2=CCCC2)cc1: 0

C9H12O2 (±2 kJ/mol)

C#CC(=C)CO/C=C/COC: 236
O=C=C(C[C@@H]1CO1)C1CCC1: 141
COOCc1ccc(C)cc1: 137
COC(=O)C#CCC1CCC1: 91
C=C[C@@H](O)/C=C/C(=O)C1CC1: 64
CO[C@H]1C=C[C@H](C(C)=O)C=C1: 0